Arch cut from potassium bromide, K17Br17, computed

Root-mean-square spreads of the atoms along three axes (Å): as cut 7.5 × 3.4 × 1.5, relaxed 4.7 × 2.6 × 1.9

Energy released: 7.0 eV, ±2%